Geometry and vibrations (computed, gas phase, Å, at the energy minimum):

O=CC(C=O)CC(F)(F)F, C5H5F3O2:

15
C5H5F3O2
H -0.90 -1.19 -1.51
C -0.16 0.92 -0.03
F 2.14 1.31 -0.32
C 0.96 1.36 -0.94
H -0.17 1.59 0.83
C -0.85 -0.82 1.65
C 0.00 -0.52 0.43
C -0.35 -1.56 -0.62
F 0.78 2.61 -1.36
O -1.52 0.01 2.21
O -0.10 -2.72 -0.48
H -0.82 -1.87 1.98
H 1.03 -0.73 0.73
H -1.10 1.06 -0.56
F 1.04 0.57 -2.02

Frequencies (harmonic, cm-1): 35, 64, 91, 132, 151, 217, 256, 346, 362, 392, 527, 540, 568, 647, 714, 841, 869, 883, 900, 1042, 1068, 1144, 1169, 1196, 1240, 1277, 1301, 1336, 1404, 1414, 1436, 1483, 1761, 1792, 2958, 2985, 3052, 3084, 3142
Zero-point energy: 262.1 kJ/mol
Entropy at 298.15 K (vibrations below 60 cm^-1 counted as 60): 416.0 J/(mol K)
Rotational constants (GHz): 1.892, 0.894, 0.698

C=C(S)/C=C/c1ccc(F)cc1, C10H9FS:

21
C10H9FS
C 0.38 -3.16 -2.60
C -0.42 2.78 1.67
H -0.42 -3.64 -2.06
C 0.80 -1.93 -2.23
H -1.84 0.20 3.35
H 2.76 -0.65 -2.26
H -0.29 3.84 1.77
S 1.99 -1.12 -3.25
C -0.09 0.69 0.46
H 1.09 0.62 -1.35
H 0.63 2.60 -0.19
H 0.81 -3.67 -3.45
H -0.93 -1.05 1.42
C 0.09 2.07 0.59
C -1.31 0.71 2.56
F -1.61 2.74 3.70
C 0.23 -1.26 -1.07
C -0.79 0.02 1.47
C 0.46 0.01 -0.71
C -1.11 2.08 2.64
H -0.43 -1.88 -0.48

Frequencies (harmonic, cm-1): 22, 58, 85, 150, 180, 200, 263, 300, 366, 397, 406, 420, 469, 489, 539, 567, 645, 679, 691, 730, 800, 826, 840, 874, 879, 902, 946, 956, 975, 986, 988, 1032, 1114, 1179, 1220, 1264, 1274, 1291, 1323, 1327, 1346, 1428, 1449, 1551, 1624, 1637, 1656, 1682, 2692, 3151, 3156, 3165, 3184, 3196, 3217, 3218, 3252
Zero-point energy: 414.2 kJ/mol
Entropy at 298.15 K (vibrations below 60 cm^-1 counted as 60): 442.5 J/(mol K)
Rotational constants (GHz): 2.746, 0.295, 0.267